Bond lengths and angles (calculated, gas phase, atoms numbered as in the SMILES, hydrogens last)

C(#Cc1ccno1)Oc1cnc2cnccc2c1:

| bond | length (Å) |
| --- | --- |
| C1#C2 | 1.204 |
| C2-C3 | 1.413 |
| C3:C4 | 1.359 |
| C4:C5 | 1.416 |
| C5:N6 | 1.308 |
| N6:O7 | 1.390 |
| C1-O8 | 1.301 |
| O8-C9 | 1.391 |
| C9:C10 | 1.415 |
| C10:N11 | 1.307 |
| N11:C12 | 1.364 |
| C12:C13 | 1.417 |
| C13:N14 | 1.312 |
| N14:C15 | 1.360 |
| C15:C16 | 1.370 |
| C16:C17 | 1.412 |
| C17:C18 | 1.416 |
| O7:C3 | 1.351 |
| C18:C9 | 1.361 |
| C17:C12 | 1.409 |

| angle | value (degrees) |
| --- | --- |
| C2-C1-O8 | 178.5 |
| C1-C2-C3 | 179.5 |
| C2-C3-C4 | 132.9 |
| C2-C3-O7 | 117.0 |
| C4-C3-O7 | 110.1 |
| C3-C4-C5 | 103.2 |
| C4-C5-N6 | 112.3 |
| C5-N6-O7 | 105.7 |
| N6-O7-C3 | 108.7 |
| C1-O8-C9 | 116.9 |
| O8-C9-C10 | 114.1 |
| O8-C9-C18 | 124.3 |
| C10-C9-C18 | 121.6 |
| C9-C10-N11 | 122.7 |

c1ccc(CNC2CCOCC2)cc1:

| bond | length (Å) |
| --- | --- |
| C1:C2 | 1.388 |
| C2:C3 | 1.393 |
| C3:C4 | 1.391 |
| C4-C5 | 1.508 |
| C5-N6 | 1.459 |
| N6-C7 | 1.458 |
| C7-C8 | 1.521 |
| C8-C9 | 1.519 |
| C9-O10 | 1.416 |
| O10-C11 | 1.415 |
| C11-C12 | 1.520 |
| C4:C13 | 1.396 |
| C13:C14 | 1.388 |
| C14:C1 | 1.393 |
| C12-C7 | 1.530 |

| angle | value (degrees) |
| --- | --- |
| C2-C1-C14 | 119.7 |
| C1-C2-C3 | 120.0 |
| C2-C3-C4 | 120.7 |
| C3-C4-C5 | 120.9 |
| C3-C4-C13 | 118.9 |
| C5-C4-C13 | 120.2 |
| C4-C5-N6 | 111.1 |
| C5-N6-C7 | 114.8 |
| N6-C7-C8 | 109.3 |
| N6-C7-C12 | 115.4 |
| C8-C7-C12 | 109.0 |
| C7-C8-C9 | 110.6 |
| C8-C9-O10 | 111.7 |
| C9-O10-C11 | 110.9 |

CC(C)c1ccc(CN)c(S(N)(=O)=O)c1:

| bond | length (Å) |
| --- | --- |
| C1-C2 | 1.528 |
| C2-C3 | 1.528 |
| C2-C4 | 1.510 |
| C4:C5 | 1.389 |
| C5:C6 | 1.393 |
| C6:C7 | 1.391 |
| C7-C8 | 1.508 |
| C8-N9 | 1.474 |
| C7:C10 | 1.407 |
| C10-S11 | 1.780 |
| S11-N12 | 1.628 |
| S11=O13 | 1.427 |
| S11=O14 | 1.427 |
| C10:C15 | 1.388 |
| C15:C4 | 1.397 |

| angle | value (degrees) |
| --- | --- |
| C1-C2-C3 | 110.7 |
| C1-C2-C4 | 111.1 |
| C3-C2-C4 | 111.4 |
| C2-C4-C5 | 121.4 |
| C2-C4-C15 | 120.7 |
| C5-C4-C15 | 117.8 |
| C4-C5-C6 | 120.9 |
| C5-C6-C7 | 121.9 |
| C6-C7-C8 | 118.8 |
| C6-C7-C10 | 116.9 |
| C8-C7-C10 | 124.3 |
| C7-C8-N9 | 110.9 |
| C7-C10-S11 | 122.3 |
| C7-C10-C15 | 121.2 |

CC(=O)/C=C/N:

| bond | length (Å) |
| --- | --- |
| C1-C2 | 1.509 |
| C2=O3 | 1.220 |
| C2-C4 | 1.467 |
| C4=C5 | 1.347 |
| C5-N6 | 1.362 |

| angle | value (degrees) |
| --- | --- |
| C1-C2-O3 | 121.1 |
| C1-C2-C4 | 116.0 |
| O3-C2-C4 | 122.9 |
| C2-C4-C5 | 119.5 |
| C4-C5-N6 | 126.4 |

O=[N+]([O-])c1ccc(C2=C[C@@H](Br)C2)cc1:

| bond | length (Å) |
| --- | --- |
| O1=N2 | 1.222 |
| N2-O3 | 1.222 |
| N2-C4 | 1.468 |
| C4:C5 | 1.389 |
| C5:C6 | 1.384 |
| C6:C7 | 1.401 |
| C7-C8 | 1.454 |
| C8=C9 | 1.349 |
| C9-C10 | 1.495 |
| C10-Br11 | 1.949 |
| C10-C12 | 1.554 |
| C7:C13 | 1.397 |
| C13:C14 | 1.388 |
| C14:C4 | 1.385 |
| C12-C8 | 1.518 |

| angle | value (degrees) |
| --- | --- |
| O1-N2-O3 | 124.9 |
| O1-N2-C4 | 117.6 |
| O3-N2-C4 | 117.6 |
| N2-C4-C5 | 118.8 |
| N2-C4-C14 | 118.8 |
| C5-C4-C14 | 122.4 |
| C4-C5-C6 | 118.5 |
| C5-C6-C7 | 120.7 |
| C6-C7-C8 | 121.0 |
| C6-C7-C13 | 119.2 |
| C8-C7-C13 | 119.7 |
| C7-C8-C9 | 134.9 |
| C7-C8-C12 | 130.8 |
| C9-C8-C12 | 94.2 |

Oc1cocn1:

| bond | length (Å) |
| --- | --- |
| O1-C2 | 1.344 |
| C2:C3 | 1.352 |
| C3:O4 | 1.377 |
| O4:C5 | 1.339 |
| C5:N6 | 1.294 |
| N6:C2 | 1.378 |

| angle | value (degrees) |
| --- | --- |
| O1-C2-C3 | 128.3 |
| O1-C2-N6 | 121.6 |
| C3-C2-N6 | 110.1 |
| C2-C3-O4 | 106.7 |
| C3-O4-C5 | 104.6 |
| O4-C5-N6 | 115.0 |
| C5-N6-C2 | 103.7 |